Computed geometry (gas phase, Å, at the energy minimum)

33
C15H17N
H 0.2255 -0.1826 -0.8691
C 2.4448 0.5967 0.5313
C 1.2047 1.3846 0.2097
H -5.2976 -0.7044 0.6582
H -1.0886 -0.8686 1.0543
H 2.4085 1.0350 2.6271
H -3.3815 0.7712 1.1607
C -4.5938 -1.2180 -1.3030
C -2.5135 -0.1945 -1.9588
N -0.3004 -0.2497 1.1998
H 5.5747 -1.5539 1.3498
C 4.0447 -0.2667 2.1328
H -1.4601 1.9865 0.4206
C -1.2290 1.3186 -0.4113
H -0.9729 1.9331 -1.2770
C 3.1167 -0.1000 -0.4756
C 2.9225 0.5027 1.8377
H 0.9706 2.0639 1.0312
H -1.7345 -0.0483 -2.6970
C -4.5176 -0.5673 -0.0775
H 1.3721 1.9850 -0.6873
H -3.6418 -1.5267 -3.2031
C -2.4238 0.4630 -0.7301
C 4.7034 -0.9564 1.1221
C -3.5875 -1.0280 -2.2454
C -0.0074 0.4850 -0.0263
H -5.4308 -1.8647 -1.5250
C 4.2357 -0.8708 -0.1859
H 4.4038 -0.3257 3.1507
H 4.7435 -1.4019 -0.9788
C -3.4391 0.2662 0.2052
H 2.7591 -0.0341 -1.4958
H 0.4896 -0.8293 1.4556
SMILES: NC(Cc1ccccc1)Cc1ccccc1